Bond lengths and angles, computed (isolated molecules, atoms numbered as in the SMILES, hydrogens last):

CC(=O)c1cccc2c1C[C@@H]1OCCC[C@H](Cl)C[C@@H]1C2:

bond	length (Å)
C1-C2	1.513
C2=O3	1.216
C2-C4	1.495
C4:C5	1.396
C5:C6	1.387
C6:C7	1.384
C7:C8	1.396
C8:C9	1.399
C9-C10	1.510
C10-C11	1.521
C11-O12	1.422
O12-C13	1.414
C13-C14	1.526
C14-C15	1.532
C15-C16	1.536
C16-Cl17	1.813
C16-C18	1.531
C18-C19	1.532
C19-C20	1.524
C9:C4	1.414
C19-C11	1.514
C20-C8	1.506
C1-H21	1.085
C1-H22	1.088
C1-H23	1.090
C5-H24	1.080
C6-H25	1.080
C7-H26	1.083
C10-H27	1.090
C10-H28	1.092
C11-H29	1.091
C13-H30	1.097
C13-H31	1.089
C14-H32	1.092
C14-H33	1.092
C15-H34	1.089
C15-H35	1.093
C16-H36	1.090
C18-H37	1.091
C18-H38	1.089
C19-H39	1.095
C20-H40	1.093
C20-H41	1.092

angle	value (degrees)
C1-C2-O3	119.7
C1-C2-C4	118.3
O3-C2-C4	122.1
C2-C4-C5	117.9
C2-C4-C9	122.0
C5-C4-C9	120.1
C4-C5-C6	120.9
C5-C6-C7	119.0
C6-C7-C8	121.3
C7-C8-C9	120.1
C7-C8-C20	118.1
C9-C8-C20	121.7
C8-C9-C10	120.0
C8-C9-C4	118.5

CC(=O)c1cccc2c1CC[C@@H]([C@H](O)CO)C2:

bond	length (Å)
C1-C2	1.513
C2=O3	1.215
C2-C4	1.495
C4:C5	1.395
C5:C6	1.388
C6:C7	1.384
C7:C8	1.397
C8:C9	1.400
C9-C10	1.511
C10-C11	1.520
C11-C12	1.521
C12-C13	1.519
C13-O14	1.417
C13-C15	1.514
C15-O16	1.425
C12-C17	1.523
C9:C4	1.414
C17-C8	1.513
C1-H18	1.090
C1-H19	1.085
C1-H20	1.088
C5-H21	1.080
C6-H22	1.081
C7-H23	1.083
C10-H24	1.088
C10-H25	1.092
C11-H26	1.088
C11-H27	1.096
C12-H28	1.096
C13-H29	1.099
O14-H30	0.962
C15-H31	1.092
C15-H32	1.094
O16-H33	0.957
C17-H34	1.092
C17-H35	1.096

angle	value (degrees)
C1-C2-O3	119.9
C1-C2-C4	118.3
O3-C2-C4	121.8
C2-C4-C5	117.9
C2-C4-C9	121.7
C5-C4-C9	120.4
C4-C5-C6	120.8
C5-C6-C7	119.0
C6-C7-C8	121.4
C7-C8-C9	120.1
C7-C8-C17	117.3
C9-C8-C17	122.6
C8-C9-C10	119.8
C8-C9-C4	118.4

CC(=O)c1cccc2cc(Br)c(O/C(=C/O)C(C)(C)C)cc12:

bond	length (Å)
C1-C2	1.513
C2=O3	1.218
C2-C4	1.494
C4:C5	1.382
C5:C6	1.406
C6:C7	1.369
C7:C8	1.414
C8:C9	1.416
C9:C10	1.365
C10-Br11	1.881
C10:C12	1.417
C12-O13	1.357
O13-C14	1.401
C14=C15	1.336
C15-O16	1.360
C14-C17	1.523
C17-C18	1.530
C17-C19	1.536
C17-C20	1.535
C12:C21	1.373
C21:C22	1.416
C22:C4	1.435
C22:C8	1.422
C1-H23	1.088
C1-H24	1.090
C1-H25	1.085
C5-H26	1.080
C6-H27	1.080
C7-H28	1.082
C9-H29	1.081
C15-H30	1.080
O16-H31	0.959
C18-H32	1.089
C18-H33	1.089
C18-H34	1.090
C19-H35	1.091
C19-H36	1.089
C19-H37	1.090
C20-H38	1.091
C20-H39	1.089
C20-H40	1.091
C21-H41	1.076

angle	value (degrees)
C1-C2-O3	119.3
C1-C2-C4	118.4
O3-C2-C4	122.3
C2-C4-C5	118.0
C2-C4-C22	122.6
C5-C4-C22	119.3
C4-C5-C6	122.1
C5-C6-C7	119.5
C6-C7-C8	120.6
C7-C8-C9	120.0
C7-C8-C22	120.4
C9-C8-C22	119.5
C8-C9-C10	120.6
C9-C10-Br11	120.3